## Computed conformers (isolated molecules, atoms numbered as in the SMILES, hydrogens last, machine-learned potential, ±0.1 kcal/mol)

### CCCC(=O)/C=C/CCN

conformer: shape | energy above the lowest (kcal/mol)
1: C1-C2-C3-C4 72°; C2-C3-C4-O5 8°; C3-C4-C6-C7 177°; C6-C7-C8-C9 -113°; C7-C8-C9-N10 66° | 0.00
2: C1-C2-C3-C4 -180°; C2-C3-C4-O5 -2°; C3-C4-C6-C7 -176°; C6-C7-C8-C9 116°; C7-C8-C9-N10 -66° | 0.01
3: C1-C2-C3-C4 180°; C2-C3-C4-O5 1°; C3-C4-C6-C7 -2°; C6-C7-C8-C9 124°; C7-C8-C9-N10 64° | 0.20
4: C1-C2-C3-C4 178°; C2-C3-C4-O5 -93°; C3-C4-C6-C7 2°; C6-C7-C8-C9 -127°; C7-C8-C9-N10 -64° | 0.77
5: C1-C2-C3-C4 -180°; C2-C3-C4-O5 0°; C3-C4-C6-C7 0°; C6-C7-C8-C9 119°; C7-C8-C9-N10 180° | 0.78

### CCCC(=O)/C=C/CN

1: C1-C2-C3-C4 -180°; C2-C3-C4-O5 -1°; C3-C4-C6-C7 1°; C6-C7-C8-N9 1°; C7-C8-N9-H21 -60° | 0.00
2: C1-C2-C3-C4 -72°; C2-C3-C4-O5 -7°; C3-C4-C6-C7 2°; C6-C7-C8-N9 0°; C7-C8-N9-H21 59° | 0.06
3: C1-C2-C3-C4 71°; C2-C3-C4-O5 9°; C3-C4-C6-C7 178°; C6-C7-C8-N9 -5°; C7-C8-N9-H21 -69° | 0.16
4: C1-C2-C3-C4 -180°; C2-C3-C4-O5 -1°; C3-C4-C6-C7 -176°; C6-C7-C8-N9 5°; C7-C8-N9-H21 69° | 0.16
5: C1-C2-C3-C4 -180°; C2-C3-C4-O5 0°; C3-C4-C6-C7 0°; C6-C7-C8-N9 125°; C7-C8-N9-H21 174° | 0.21

### CCCC(=O)/C=C\CN

1: C1-C2-C3-C4 -72°; C2-C3-C4-O5 -11°; C3-C4-C6-C7 -161°; C6-C7-C8-N9 -80°; C7-C8-N9-H21 64° | 0.00
2: C1-C2-C3-C4 179°; C2-C3-C4-O5 4°; C3-C4-C6-C7 161°; C6-C7-C8-N9 80°; C7-C8-N9-H21 -64° | 0.03
3: C1-C2-C3-C4 72°; C2-C3-C4-O5 9°; C3-C4-C6-C7 -160°; C6-C7-C8-N9 -80°; C7-C8-N9-H21 64° | 0.07
4: C1-C2-C3-C4 -179°; C2-C3-C4-O5 2°; C3-C4-C6-C7 -174°; C6-C7-C8-N9 171°; C7-C8-N9-H21 172° | 0.19
5: C1-C2-C3-C4 72°; C2-C3-C4-O5 13°; C3-C4-C6-C7 162°; C6-C7-C8-N9 85°; C7-C8-N9-H21 -74° | 0.24

### CCCC(=O)/C=C/CN(C)C

1: C1-C2-C3-C4 -180°; C2-C3-C4-O5 0°; C3-C4-C6-C7 0°; C6-C7-C8-N9 -127°; C7-C8-N9-C10 -169° | 0.00
2: C1-C2-C3-C4 -72°; C2-C3-C4-O5 -8°; C3-C4-C6-C7 1°; C6-C7-C8-N9 128°; C7-C8-N9-C10 -70° | 0.04
3: C1-C2-C3-C4 -179°; C2-C3-C4-O5 96°; C3-C4-C6-C7 -3°; C6-C7-C8-N9 -127°; C7-C8-N9-C10 69° | 0.52
4: C1-C2-C3-C4 179°; C2-C3-C4-O5 -1°; C3-C4-C6-C7 176°; C6-C7-C8-N9 129°; C7-C8-N9-C10 171° | 0.57
5: C1-C2-C3-C4 178°; C2-C3-C4-O5 -93°; C3-C4-C6-C7 2°; C6-C7-C8-N9 -130°; C7-C8-N9-C10 68° | 0.62